Computed conformers (gas phase, atoms numbered as in the SMILES, hydrogens last, from a machine-learned potential, ±0.1 kcal/mol)

**CN(C)[C@@H]1C[C@H]1c1ccc(F)cc1**

conformer  shape                               energy above the lowest (kcal/mol)
1          C1-N2-C4-C5 -84°; C5-C6-C7-C8 128°  0.00
2          C1-N2-C4-C5 20°; C5-C6-C7-C8 165°   3.59
3          C1-N2-C4-C5 23°; C5-C6-C7-C8 -32°   3.67
4          C1-N2-C4-C5 50°; C5-C6-C7-C8 135°   4.13

**COC(=O)[C@@H]1C[C@@H]1Br**

conformer  shape                               energy above the lowest (kcal/mol)
1          C1-O2-C3-O4 1°; O2-C3-C5-C6 -171°   0.00
2          C1-O2-C3-O4 171°; O2-C3-C5-C6 166°  7.40

**COC(=O)[C@@H]1C[C@H]1Br**

conformer  shape                              energy above the lowest (kcal/mol)
1          C1-O2-C3-O4 0°; O2-C3-C5-C6 -146°  0.00
2          C1-O2-C3-O4 -1°; O2-C3-C5-C6 121°  5.29